# Bond dissociation enthalpy by substituent (calculated, gas phase, 298.15 K, ±0.5 kcal/mol)

substituent	molecule	product	bond dissociation enthalpy (kcal/mol)
trifluoromethoxy	C=C(C)CC(=O)COC(F)(F)F	C=C(C)[CH]C(=O)COC(F)(F)F + [H]	82.0
hydroxy	C=C(C)CC(=O)CO	C=C(C)[CH]C(=O)CO + [H]	82.1
4-aminophenyl	C=C(C)CC(=O)Cc1ccc(N)cc1	C=C(C)[CH]C(=O)Cc1ccc(N)cc1 + [H]	83.2
4-cyanophenyl	C=C(C)CC(=O)Cc1ccc(C#N)cc1	C=C(C)[CH]C(=O)Cc1ccc(C#N)cc1 + [H]	83.3
ethyl	C=C(C)CC(=O)CCC	C=C(C)[CH]C(=O)CCC + [H]	83.9
H	C=C(C)CC(C)=O	C=C(C)[CH]C(C)=O + [H]	83.9
2-hydroxyethyl	C=C(C)CC(=O)CCCO	C=C(C)[CH]C(=O)CCCO + [H]	84.0

substituent	molecule	product	bond dissociation enthalpy (kcal/mol)
4-methoxyphenyl	COc1ccc(PCB(O)O)cc1	COc1ccc([PH])cc1 + [CH2]B(O)O	65.6
mercapto	OB(O)CPS	[CH2]B(O)O + [PH]S	65.9
dimethylphosphino	CP(C)PCB(O)O	CP(C)[PH] + [CH2]B(O)O	66.2
H	OB(O)CP	[CH2]B(O)O + [PH2]	68.0
acetoxy	CC(=O)OPCB(O)O	CC(=O)O[PH] + [CH2]B(O)O	70.8
hydroxymethyl	OCPCB(O)O	OC[PH] + [CH2]B(O)O	72.4
cyanomethyl	N#CCPCB(O)O	N#CC[PH] + [CH2]B(O)O	73.6

substituent	molecule	product	bond dissociation enthalpy (kcal/mol)
H	COC(C)(OC)SC	[CH2]OC(C)(OC)SC + [H]	96.8
cyanomethyl	COC(CCC#N)(OC)SC	[CH2]OC(CCC#N)(OC)SC + [H]	96.9
benzyl	COC(CCc1ccccc1)(OC)SC	[CH2]OC(CCc1ccccc1)(OC)SC + [H]	97.4
trifluoromethoxy	COC(COC(F)(F)F)(OC)SC	[CH2]OC(COC(F)(F)F)(OC)SC + [H]	97.7
chloro	COC(CCl)(OC)SC	[CH2]OC(CCl)(OC)SC + [H]	97.7
methylsulfinyl	COC(CS(C)=O)(OC)SC	[CH2]OC(CS(C)=O)(OC)SC + [H]	97.9
methylsulfonyl	COC(CS(C)(=O)=O)(OC)SC	[CH2]OC(CS(C)(=O)=O)(OC)SC + [H]	99.5